Enthalpies of isomers of C8H15BN2O3, calculated (gas phase, 298.15 K, machine-learned potential, ±1 kJ/mol):

isomer: relative enthalpy (kJ/mol)
C[C@H]1CO[C@H](C#N)C[C@@]1(CN)B(O)O: 25
C[C@H]1CO[C@H](C#N)C[C@]1(CN)B(O)O: 5
C[C@H]1CO[C@@H](C#N)C[C@@]1(CN)B(O)O: 2
C[C@H]1CO[C@@H](C#N)C[C@]1(CN)B(O)O: 0